Computed conformers (gas phase, atoms numbered as in the SMILES, hydrogens last, from a machine-learned potential, ±0.1 kcal/mol)

C[C@H]1Cc2ncncc2O1

conformer: shape; relative energy (kcal/mol)
1: differs in other angles; 0.00
2: differs in other angles; 0.05

C[C@H]1Cc2nnc(NN)nc2[C@@H](Br)C1

conformer: shape | relative energy (kcal/mol)
1: N6-C7-N8-N9 165°; C7-N8-N9-H22 -34° | 0.00
2: N6-C7-N8-N9 14°; C7-N8-N9-H22 36° | 0.09
3: N6-C7-N8-N9 -14°; C7-N8-N9-H22 78° | 0.20
4: N6-C7-N8-N9 -167°; C7-N8-N9-H22 39° | 0.22
5: N6-C7-N8-N9 164°; C7-N8-N9-H22 -34° | 1.50